Geometry and vibrations, computed (gas phase, Å, at the energy minimum):

NC[C@@H]1C(=O)NC(=O)[C@H]1C=O, C6H8N2O3

Vibrational wavenumbers, cm⁻¹: 40, 86, 105, 138, 158, 190, 246, 285, 296, 400, 494, 553, 571, 635, 650, 655, 701, 737, 830, 843, 903, 958, 968, 1006, 1064, 1116, 1138, 1186, 1197, 1228, 1248, 1327, 1338, 1357, 1375, 1388, 1409, 1422, 1508, 1666, 1774, 1800, 1841, 2987, 3031, 3037, 3064, 3100, 3512, 3600, 3620
Zero-point energy: 387.5 kJ/mol
Entropy at 298.15 K (vibrations below 60 cm^-1 counted as 60): 421.5 J/(mol K)
Rotational constants (GHz): 1.354, 1.050, 0.754

19
NC[C@@H]1C(=O)NC(=O)[C@H]1C=O
H 2.9509 -1.2106 -0.5556
H -0.4529 -1.1253 2.8114
O 2.0646 -1.0508 2.0412
C -0.4739 -0.3400 -0.4090
C -0.9903 0.9035 -1.1176
N -0.2259 -0.8921 1.8579
H -0.4217 1.0324 -2.0376
C 1.0759 -0.7961 1.4036
H -0.8273 2.9228 -0.8123
H 1.3540 0.7370 -0.0038
O -2.3644 -0.4503 1.1391
C 1.0007 -0.3001 -0.0326
H -2.0353 0.7401 -1.3897
O 1.5815 -1.5277 -1.9995
N -0.7845 2.0738 -0.2678
C -1.1850 -0.5542 0.9161
H -1.5222 2.1334 0.4226
C 1.9260 -1.0799 -0.9342
H -0.6701 -1.2159 -1.0324

FC(F)(F)NC(=S)Nc1ccc(Cl)cc1, C8H6ClF3N2S

Vibrational wavenumbers, cm⁻¹: 23, 32, 45, 73, 108, 123, 171, 257, 262, 300, 340, 396, 414, 417, 443, 486, 507, 539, 568, 592, 616, 639, 650, 696, 707, 737, 800, 829, 848, 899, 950, 958, 977, 1035, 1122, 1124, 1166, 1193, 1195, 1233, 1277, 1290, 1312, 1333, 1411, 1433, 1534, 1534, 1574, 1642, 1649, 3185, 3212, 3218, 3231, 3606, 3612
Zero-point energy: 362.0 kJ/mol
Entropy at 298.15 K (vibrations below 60 cm^-1 counted as 60): 494.4 J/(mol K)
Rotational constants (GHz): 1.157, 0.195, 0.178

21
FC(F)(F)NC(=S)Nc1ccc(Cl)cc1
C 2.5064 -2.3620 -0.8441
H 2.2578 -1.5196 -2.6785
H -0.9670 2.7748 2.7161
H 0.8802 1.4708 1.6979
N 0.6793 -0.3148 -0.1980
F 1.5356 -3.2242 -0.5264
C -1.6984 0.2867 -0.1575
C -2.7284 1.0284 0.4026
N 2.0961 -1.3292 -1.7022
F 3.4814 -3.0395 -1.4313
C -0.3981 0.4519 0.3089
C -0.1340 1.3429 1.3435
S 0.1774 0.0836 -2.8051
H -1.9020 -0.4109 -0.9541
H 1.3796 -0.5721 0.4785
Cl -3.7438 2.8384 2.1291
H -3.7414 0.9125 0.0477
C 0.9683 -0.5313 -1.4992
F 2.9701 -1.8839 0.3233
C -2.4549 1.9189 1.4335
C -1.1641 2.0784 1.9153

C=CO[C@@H](/C=C/c1ccc([N+](=O)[O-])cc1)C(=O)O, C12H11NO5

Vibrational wavenumbers, cm⁻¹: 13, 33, 44, 54, 58, 75, 95, 142, 156, 179, 199, 250, 280, 295, 338, 370, 400, 417, 450, 495, 529, 559, 586, 633, 639, 647, 678, 698, 716, 758, 777, 824, 837, 846, 856, 873, 886, 920, 977, 981, 992, 995, 997, 1033, 1056, 1122, 1134, 1152, 1192, 1202, 1232, 1240, 1269, 1320, 1324, 1339, 1345, 1357, 1383, 1384, 1390, 1445, 1454, 1536, 1583, 1647, 1651, 1680, 1709, 1818, 3068, 3152, 3179, 3181, 3189, 3203, 3218, 3236, 3236, 3272, 3766
Zero-point energy: 569.7 kJ/mol
Entropy at 298.15 K (vibrations below 60 cm^-1 counted as 60): 556.2 J/(mol K)
Rotational constants (GHz): 1.299, 0.134, 0.132

29
C=CO[C@@H](/C=C/c1ccc([N+](=O)[O-])cc1)C(=O)O
H -1.8067 -0.7146 -2.4963
H -1.3391 2.0877 1.2075
C -0.5707 0.0897 -0.2893
C -0.5088 -2.2515 -3.2202
C 0.1557 0.6454 0.6843
O 0.3713 -4.1942 -4.8862
N 1.0822 -3.9902 -3.9132
C -0.8950 -1.2688 -2.3198
H 2.3490 -3.2675 -1.6985
H -1.5779 0.4556 -0.4579
H -1.0935 -2.4830 -4.0960
H -1.0783 5.1023 3.3384
C -0.3844 1.7129 1.5812
C -0.9551 4.1399 2.8688
H 1.0257 4.5876 2.2712
H 1.6494 -1.5198 -0.0918
O -1.7521 0.7561 3.3199
H 0.1917 0.5471 4.5109
O 0.4563 0.9578 3.6775
C 1.0495 -1.7091 -0.9701
C 1.4502 -2.6933 -1.8571
C -0.6630 1.1084 2.9561
C 0.6630 -2.9457 -2.9722
C -0.1229 -0.9759 -1.1919
H -1.7846 3.4511 2.9054
O 2.1171 -4.5920 -3.6660
H 1.1761 0.3459 0.8882
O 0.5817 2.7407 1.6332
C 0.2130 3.8771 2.2841